**Enthalpies of homolysis, calculated (gas phase, 298.15 K, some bonds left out, ±1.9 kJ/mol)**

**CCCCC1CC1**

| bond | radicals formed | enthalpy of homolysis (kJ/mol) |
| --- | --- | --- |
| C-C | [CH2]CC + [CH2]C1CC1 | 360 |
| C-C | ethyl radical, [CH2]C + [CH2]CC1CC1 | 370 |
| C-C | methyl radical, [CH3] + [CH2]CCC1CC1 | 374 |
| C-H | CCC[CH]C1CC1 + hydrogen atom, [H] | 406 |
| C-C | [CH2]CCC + [CH]1CC1 | 411 |
| C-H | C[CH]CCC1CC1 + hydrogen atom, [H] | 413 |
| C-H | CC[CH]CC1CC1 + hydrogen atom, [H] | 416 |
| C-H | [CH2]CCCC1CC1 + hydrogen atom, [H] | 424 |
| C-H | CCCC[C]1CC1 + hydrogen atom, [H] | 444 |
| C-H | CCCCC1[CH]C1 + hydrogen atom, [H] | 455 |

**SC1NC1C1CC1**

| bond | radicals formed | enthalpy of homolysis (kJ/mol) |
| --- | --- | --- |
| C-S | sulfanyl radical, [SH] + [CH]1NC1C1CC1 | 343 |
| S-H | [S]C1NC1C1CC1 + hydrogen atom, [H] | 348 |
| N-H | SC1[N]C1C1CC1 + hydrogen atom, [H] | 404 |
| C-H | S[C]1NC1C1CC1 + hydrogen atom, [H] | 423 |
| C-H | SC1N[C]1C1CC1 + hydrogen atom, [H] | 430 |
| C-C | SC1[CH]N1 + [CH]1CC1 | 444 |
| C-H | SC1NC1[C]1CC1 + hydrogen atom, [H] | 445 |
| C-H | SC1NC1C1[CH]C1 + hydrogen atom, [H] | 459 |

**[O-][O+]=COC(F)(F)F**

| bond | radicals formed | enthalpy of homolysis (kJ/mol) |
| --- | --- | --- |
| C-O | [O]C=[O+][O-] + F[C](F)F | 159 |
| C-H | [O-][O+]=[C]OC(F)(F)F + hydrogen atom, [H] | 400 |
| C-F | [O-][O+]=CO[C](F)F + fluorine atom, [F] | 536 |

**ON=Cc1ccsc1**

| bond | radicals formed | enthalpy of homolysis (kJ/mol) |
| --- | --- | --- |
| N-O | hydroxyl radical, [OH] + [N]=Cc1ccsc1 | 264 |
| O-H | [O]N=Cc1ccsc1 + hydrogen atom, [H] | 348 |
| C-H | ON=[C]c1ccsc1 + hydrogen atom, [H] | 441 |
| C-C | [CH]=NO + [c]1ccsc1 | 482 |
| C-H | ON=Cc1[c]csc1 + hydrogen atom, [H] | 487 |
| C-H | ON=Cc1c[c]sc1 + hydrogen atom, [H] | 493 |
| C-H | ON=Cc1[c]scc1 + hydrogen atom, [H] | 495 |

**CC=CCOOC**

| bond | radicals formed | enthalpy of homolysis (kJ/mol) |
| --- | --- | --- |
| O-O | CC=CC[O] + methoxy radical, C[O] | 163 |
| C-O | [CH2]C=CC + CO[O] | 225 |
| C-O | CC=CCO[O] + methyl radical, [CH3] | 280 |
| C-H | [CH2]C=CCOOC + hydrogen atom, [H] | 365 |
| C-C | methyl radical, [CH3] + [CH]=CCOOC | 428 |
| C-H | C[C]=CCOOC + hydrogen atom, [H] | 454 |
| C-H | CC=[C]COOC + hydrogen atom, [H] | 460 |

**NC1CN(O)CCO1**

| bond | radicals formed | enthalpy of homolysis (kJ/mol) |
| --- | --- | --- |
| N-O | NC1C[N]CCO1 + hydroxyl radical, [OH] | 263 |
| O-H | NC1CN([O])CCO1 + hydrogen atom, [H] | 316 |
| C-N | amino radical, [NH2] + ON1C[CH]OCC1 | 380 |
| C-H | N[C]1CN(O)CCO1 + hydrogen atom, [H] | 399 |
| C-H | NC1[CH]N(O)CCO1 + hydrogen atom, [H] | 402 |
| C-H | NC1CN(O)[CH]CO1 + hydrogen atom, [H] | 403 |
| C-H | NC1CN(O)C[CH]O1 + hydrogen atom, [H] | 405 |
| N-H | [NH]C1CN(O)CCO1 + hydrogen atom, [H] | 431 |

**COC1CC2CCSC21**

| bond | radicals formed | enthalpy of homolysis (kJ/mol) |
| --- | --- | --- |
| C-O | methyl radical, [CH3] + [O]C1CC2CCSC12 | 347 |
| C-O | methoxy radical, C[O] + [CH]1CC2CCSC12 | 364 |
| C-H | COC1CC2C[CH]SC21 + hydrogen atom, [H] | 387 |
| C-H | CO[C]1CC2CCSC12 + hydrogen atom, [H] | 392 |
| C-H | [CH2]OC1CC2CCSC21 + hydrogen atom, [H] | 406 |
| C-H | COC1CC2CCS[C]21 + hydrogen atom, [H] | 407 |
| C-H | COC1CC2[CH]CSC21 + hydrogen atom, [H] | 411 |
| C-H | COC1[CH]C2CCSC21 + hydrogen atom, [H] | 420 |
| C-H | COC1C[C]2CCSC21 + hydrogen atom, [H] | 425 |

**C1CC2NNCC2N1**

| bond | radicals formed | enthalpy of homolysis (kJ/mol) |
| --- | --- | --- |
| N-H | C1CC2[N]NCC2N1 + hydrogen atom, [H] | 329 |
| N-H | C1CC2N[N]CC2N1 + hydrogen atom, [H] | 332 |
| C-H | [CH]1CC2NNCC2N1 + hydrogen atom, [H] | 385 |
| N-H | C1CC2NNCC2[N]1 + hydrogen atom, [H] | 395 |
| C-H | C1CC2NNC[C]2N1 + hydrogen atom, [H] | 396 |
| C-H | [CH]1NNC2CCNC12 + hydrogen atom, [H] | 406 |
| C-H | C1C[C]2NNCC2N1 + hydrogen atom, [H] | 406 |
| C-H | [CH]1CNC2CNNC12 + hydrogen atom, [H] | 417 |